# Conformers of CCC[Si@@](CC)(COC(F)(F)F)Oc1ncc([P@](C)CS)n1C#N (computed, gas phase, atoms numbered as in the SMILES, hydrogens last, ±0.1 kcal/mol)

| conformer | shape | ΔE (kcal/mol) |
| --- | --- | --- |
| 1 | C1-C2-C3-Si4 -63°; C2-C3-Si4-C5 -165°; C3-Si4-C5-C6 -38°; C3-Si4-C7-O8 -92°; Si4-C7-O8-C9 76° | 0.00 |
| 2 | C1-C2-C3-Si4 -180°; C2-C3-Si4-C5 70°; C3-Si4-C5-C6 -166°; C3-Si4-C7-O8 -179°; Si4-C7-O8-C9 -177° | 0.24 |
| 3 | C1-C2-C3-Si4 -82°; C2-C3-Si4-C5 53°; C3-Si4-C5-C6 -83°; C3-Si4-C7-O8 43°; Si4-C7-O8-C9 179° | 0.47 |
| 4 | C1-C2-C3-Si4 -62°; C2-C3-Si4-C5 -44°; C3-Si4-C5-C6 -63°; C3-Si4-C7-O8 37°; Si4-C7-O8-C9 179° | 0.66 |
| 5 | C1-C2-C3-Si4 -177°; C2-C3-Si4-C5 177°; C3-Si4-C5-C6 -58°; C3-Si4-C7-O8 -98°; Si4-C7-O8-C9 81° | 1.21 |